## Conformers (computed, isolated molecules, atoms numbered as in the SMILES, hydrogens last, from a machine-learned potential, ±0.004 eV)

### CN(CCl)[C@@H]1CC[C@H](P(C)C)CO1

conformer	shape	relative energy (eV)
1	C1-N2-C3-Cl4 66°; C1-N2-C5-C6 75°; C7-C8-P9-C10 78°; N2 on C5 equatorial; P9 on C8 axial	0.000
2	C1-N2-C3-Cl4 69°; C1-N2-C5-C6 -174°; C7-C8-P9-C10 162°; N2 on C5 equatorial; P9 on C8 axial	0.008
3	C1-N2-C3-Cl4 68°; C1-N2-C5-C6 -177°; C7-C8-P9-C10 179°	0.022
4	C1-N2-C3-Cl4 68°; C1-N2-C5-C6 -178°; C7-C8-P9-C10 -168°	0.093
5	C1-N2-C3-Cl4 -156°; C1-N2-C5-C6 65°; C7-C8-P9-C10 76°; N2 on C5 equatorial; P9 on C8 axial	0.115

### CC(=O)OCCc1cccc(C(F)(F)F)c1

conformer	shape	relative energy (eV)
1	C1-C2-O4-C5 -177°; C2-O4-C5-C6 75°; O4-C5-C6-C7 53°; C5-C6-C7-C8 87°; C10-C11-C12-F13 -25°	0.000
2	C1-C2-O4-C5 -179°; C2-O4-C5-C6 81°; O4-C5-C6-C7 178°; C5-C6-C7-C8 85°; C10-C11-C12-F13 -148°	0.001
3	C1-C2-O4-C5 -179°; C2-O4-C5-C6 175°; O4-C5-C6-C7 -65°; C5-C6-C7-C8 -91°; C10-C11-C12-F13 -146°	0.010
4	C1-C2-O4-C5 179°; C2-O4-C5-C6 -81°; O4-C5-C6-C7 -178°; C5-C6-C7-C8 93°; C10-C11-C12-F13 -145°	0.011
5	C1-C2-O4-C5 180°; C2-O4-C5-C6 -172°; O4-C5-C6-C7 65°; C5-C6-C7-C8 93°; C10-C11-C12-F13 -18°	0.011